**Electron affinities of radicals, calculated (isolated molecules, 298.15 K, from a machine-learned potential, ±0.018 eV)**

radical	anion	electron affinity (eV)
[NH]N=CC1CCC1	[NH-]N=CC1CCC1	1.308
[NH]N=CC(N)=O	[NH-]N=CC(N)=O	2.330
[NH]N=CC(=O)O	[NH-]N=CC(=O)O	2.718
[NH]C(=O)C=NN	[NH-]C(=O)C=NN	3.310
NN=CC([O])=O	NN=CC(=O)[O-]	3.883